Electron affinities of radicals (computed, gas phase, 298.15 K, ±0.5 kcal/mol)

radical	anion	electron affinity (kcal/mol)
[NH]Cc1ccc(O)cn1	[NH-]Cc1ccc(O)cn1	23.1
NCc1ccc([O])cn1	NCc1ccc([O-])cn1	59.6